One bond to hydrogen stretched or pressed, calculated positions (nm) and forces (kJ/mol/nm, ±9). Atoms in the order of the SMILES, hydrogens last

molecule	bond	relaxed length (nm)	length (nm)	force on H, away from its neighbour (kJ/mol/nm)	energy above the relaxed shape (kJ/mol)
C=CC[C@@H](F)Cc1ccncc1	C3–H17	0.1093	0.1421	-4195	93.9
C#CC[C@@H](O)/C=C\NC(C)=O	C3–H14	0.1090	0.1198	-2512	15.1
C=CCC(=O)CC(=O)C(C)C	C6–H18	0.1091	0.0961	6098	34.8
CC(=O)C[C@@H]1CC[C@@H](C(C)(C)C)C1=O	C6–H21	0.1089	0.1416	-4251	94.6
O=C[C@@H](CCO)C[N+](=O)[O-]	C2–H11	0.1103	0.1014	3337	13.4
CCc1cccc(C(C)(C)C)c1	C1–H15	0.1089	0.1416	-4300	95.1

C=CC[C@@H](F)Cc1ccncc1

C1: at (0.1416, 0.2267, -0.1391); force (-3, -42, -60)
C2: at (0.1694, 0.1951, -0.0127); force (293, -124, 223)
C3: at (0.1856, 0.0548, 0.0371); force (3089, -338, 953)
C4: at (0.0968, 0.0227, 0.1562); force (439, -5, 154)
F5: at (0.1333, 0.1068, 0.2616); force (-72, -13, 2)
C6: at (-0.0521, 0.0416, 0.1320); force (14, 31, -89)
C7: at (-0.1044, -0.0566, 0.0312); force (-11, -17, -17)
C8: at (-0.1188, -0.1915, 0.0629); force (-1, -15, 10)
C9: at (-0.1643, -0.2798, -0.0342); force (-7, 11, -1)
N10: at (-0.1963, -0.2435, -0.1587); force (13, 34, 4)
C11: at (-0.1828, -0.1140, -0.1883); force (-9, -39, 1)
C12: at (-0.1377, -0.0182, -0.0982); force (1, 19, -7)
H13: at (0.1283, 0.1501, -0.2144); force (17, -6, -12)
H14: at (0.1327, 0.3296, -0.1707); force (-28, -9, 17)
H15: at (0.1826, 0.2739, 0.0605); force (-9, -23, -4)
H16: at (0.1644, -0.0164, -0.0428); force (250, -61, 45)
H17: at (0.3199, 0.0339, 0.0786); force (-3968, 594, -1225)
H18: at (0.1162, -0.0793, 0.1897); force (-12, 0, -7)
H19: at (-0.0699, 0.1437, 0.0983); force (-14, 8, 5)
H20: at (-0.1030, 0.0282, 0.2275); force (18, -2, 12)
H21: at (-0.0957, -0.2279, 0.1622); force (-1, 3, -11)
H22: at (-0.1761, -0.3849, -0.0110); force (2, -5, 3)
H23: at (-0.2096, -0.0854, -0.2892); force (1, 2, -2)
H24: at (-0.1287, 0.0852, -0.1288); force (-1, -4, 2)

C#CC[C@@H](O)/C=C\NC(C)=O

C1: at (-0.2700, 0.2297, 0.2705); force (-10, 56, 23)
C2: at (-0.2467, 0.1238, 0.2177); force (84, -146, -13)
C3: at (-0.2116, 0.0016, 0.1458); force (1544, -1093, 1143)
C4: at (-0.1557, 0.0353, 0.0066); force (87, -34, 96)
O5: at (-0.0434, 0.1216, 0.0188); force (-8, -18, -23)
C6: at (-0.1184, -0.0896, -0.0664); force (27, -11, -28)
C7: at (0.0024, -0.1305, -0.1068); force (-16, 1, 2)
N8: at (0.1223, -0.0626, -0.0903); force (8, 6, 5)
C9: at (0.2408, -0.1127, -0.1374); force (-30, -16, -9)
C10: at (0.3601, -0.0233, -0.1160); force (41, 11, -18)
O11: at (0.2490, -0.2201, -0.1938); force (2, 10, 12)
H12: at (-0.2929, 0.3211, 0.3195); force (-3, -5, -2)
H13: at (-0.2995, -0.0622, 0.1350); force (67, -49, 52)
H14: at (-0.1287, -0.0598, 0.2068); force (-1744, 1282, -1275)
H15: at (-0.2345, 0.0869, -0.0494); force (-21, 1, 19)
H16: at (-0.0700, 0.1952, 0.0748); force (-4, 11, 5)
H17: at (-0.2014, -0.1555, -0.0884); force (-5, -3, 1)
H18: at (0.0143, -0.2246, -0.1584); force (1, 3, -1)
H19: at (0.1190, 0.0271, -0.0451); force (-3, -2, -5)
H20: at (0.4437, -0.0842, -0.0827); force (-6, 4, -1)
H21: at (0.3873, 0.0214, -0.2116); force (-7, -9, 19)
H22: at (0.3413, 0.0561, -0.0441); force (-5, -1, 0)

C=CCC(=O)CC(=O)C(C)C

C1: at (0.2887, 0.1188, 0.2427); force (-14, -23, 28)
C2: at (0.2714, 0.1629, 0.1183); force (3, 10, -32)
C3: at (0.2211, 0.0772, 0.0055); force (6, 21, 5)
C4: at (0.0847, 0.1261, -0.0382); force (-69, 19, -152)
O5: at (0.0689, 0.1966, -0.1353); force (39, -14, 17)
C6: at (-0.0333, 0.0842, 0.0483); force (-1492, -522, -5585)
C7: at (-0.0675, -0.0626, 0.0249); force (-38, -10, -125)
O8: at (0.0059, -0.1500, 0.0655); force (14, 18, 34)
C9: at (-0.1939, -0.0916, -0.0530); force (-28, 15, 30)
C10: at (-0.1766, -0.0405, -0.1964); force (4, -5, -10)
C11: at (-0.2290, -0.2392, -0.0498); force (-37, -16, 11)
H12: at (0.2681, 0.0158, 0.2688); force (1, 3, 1)
H13: at (0.3244, 0.1841, 0.3209); force (2, 6, 1)
H14: at (0.2926, 0.2664, 0.0942); force (-3, -3, 1)
H15: at (0.2874, 0.0843, -0.0807); force (-4, 1, 6)
H16: at (0.2132, -0.0262, 0.0385); force (2, -15, -1)
H17: at (-0.1174, 0.1489, 0.0251); force (-7, -18, -72)
H18: at (-0.0085, 0.0930, 0.1407); force (1570, 543, 5867)
H19: at (-0.2735, -0.0331, -0.0056); force (13, -16, -12)
H20: at (-0.2687, -0.0562, -0.2523); force (-3, 1, 0)
H21: at (-0.0970, -0.0957, -0.2464); force (5, -5, -8)
H22: at (-0.1516, 0.0654, -0.2004); force (1, 10, 7)
H23: at (-0.2401, -0.2752, 0.0523); force (3, 7, -11)
H24: at (-0.1505, -0.2979, -0.0971); force (17, -9, -7)
H25: at (-0.3223, -0.2566, -0.1033); force (11, 4, 5)

CC(=O)C[C@@H]1CC[C@@H](C(C)(C)C)C1=O

C1: at (0.2445, -0.3474, -0.1894); force (-6, 20, 9)
C2: at (0.1875, -0.2277, -0.1179); force (24, -14, -24)
O3: at (0.1481, -0.2342, -0.0035); force (-6, 23, 16)
C4: at (0.1795, -0.0993, -0.1980); force (10, -28, 14)
C5: at (0.1182, 0.0159, -0.1211); force (205, 182, -137)
C6: at (0.1939, 0.0701, 0.0000); force (2330, 2281, -945)
C7: at (0.0839, 0.1351, 0.0845); force (191, 235, -14)
C8: at (-0.0354, 0.0392, 0.0733); force (37, -65, -68)
C9: at (-0.1743, 0.0954, 0.1087); force (-16, 20, 7)
C10: at (-0.2747, -0.0194, 0.1208); force (33, -15, 9)
C11: at (-0.1658, 0.1671, 0.2435); force (-14, 4, -12)
C12: at (-0.2228, 0.1939, 0.0024); force (4, 1, -24)
C13: at (-0.0204, -0.0181, -0.0673); force (-50, -22, 42)
O14: at (-0.1033, -0.0792, -0.1308); force (63, 34, 21)
H15: at (0.3393, -0.3224, -0.2369); force (-7, -4, 6)
H16: at (0.1755, -0.3776, -0.2683); force (4, -1, -4)
H17: at (0.2577, -0.4293, -0.1194); force (-1, 2, -5)
H18: at (0.1199, -0.1210, -0.2870); force (-8, 9, 3)
H19: at (0.2798, -0.0745, -0.2337); force (4, 14, 8)
H20: at (0.1011, 0.0987, -0.1910); force (-14, -27, 18)
H21: at (0.2959, 0.1614, -0.0364); force (-3017, -2782, 1112)
H22: at (0.2393, -0.0120, 0.0553); force (249, 171, -59)
H23: at (0.0577, 0.2326, 0.0424); force (-12, -27, 9)
H24: at (0.1147, 0.1511, 0.1876); force (9, -3, -24)
H25: at (-0.0153, -0.0464, 0.1389); force (-8, -16, 12)
H26: at (-0.2833, -0.0740, 0.0272); force (0, 0, 2)
H27: at (-0.2435, -0.0893, 0.1987); force (-8, 5, -8)
H28: at (-0.3728, 0.0198, 0.1479); force (-10, 8, 4)
H29: at (-0.1272, 0.1004, 0.3207); force (6, -9, 13)
H30: at (-0.2651, 0.2003, 0.2742); force (9, -1, -1)
H31: at (-0.1012, 0.2547, 0.2386); force (0, 4, 3)
H32: at (-0.2343, 0.1448, -0.0942); force (-4, 4, 10)
H33: at (-0.3197, 0.2348, 0.0311); force (7, -2, 5)
H34: at (-0.1540, 0.2778, -0.0092); force (1, 2, 0)

O=C[C@@H](CCO)C[N+](=O)[O-]

O1: at (-0.2758, 0.0179, 0.0018); force (-189, -190, 11)
C2: at (-0.1777, 0.0859, -0.0147); force (229, -2983, -669)
C3: at (-0.0482, 0.0332, -0.0729); force (-24, -133, -21)
C4: at (0.0757, 0.0944, -0.0071); force (-13, -25, 14)
C5: at (0.0970, 0.0503, 0.1361); force (25, 10, -2)
O6: at (-0.0218, 0.0828, 0.2073); force (-20, 5, 1)
C7: at (-0.0523, -0.1187, -0.0706); force (13, 31, 5)
N8: at (0.0715, -0.1720, -0.1343); force (-10, -23, 62)
O9: at (0.1512, -0.2316, -0.0632); force (-8, 16, -31)
O10: at (0.0865, -0.1498, -0.2534); force (17, 1, -30)
H11: at (-0.1782, 0.1852, 0.0060); force (-47, 3263, 697)
H12: at (-0.0486, 0.0654, -0.1776); force (11, 4, -11)
H13: at (0.1643, 0.0694, -0.0655); force (11, 4, -4)
H14: at (0.0657, 0.2030, -0.0096); force (7, 22, 2)
H15: at (0.1831, 0.1027, 0.1781); force (-6, -8, -6)
H16: at (0.1172, -0.0570, 0.1408); force (1, 0, -4)
H17: at (-0.0175, 0.0447, 0.2951); force (0, 5, 0)
H18: at (-0.0557, -0.1586, 0.0302); force (-1, 2, -15)
H19: at (-0.1362, -0.1560, -0.1285); force (4, -1, 2)

CCc1cccc(C(C)(C)C)c1

C1: at (-0.3033, 0.2280, -0.0650); force (-1591, 3001, 157)
C2: at (-0.1598, 0.2489, -0.1127); force (-94, 324, -8)
C3: at (-0.0843, 0.1191, -0.1222); force (-101, -28, 34)
C4: at (-0.0841, 0.0449, -0.2403); force (-10, 0, -11)
C5: at (-0.0182, -0.0769, -0.2457); force (23, -15, 15)
C6: at (0.0482, -0.1265, -0.1336); force (-29, 44, -12)
C7: at (0.0498, -0.0544, -0.0142); force (20, -15, 6)
C8: at (0.1212, -0.1040, 0.1112); force (-16, 21, -3)
C9: at (0.1912, -0.2377, 0.0887); force (-6, -31, -5)
C10: at (0.2267, -0.0014, 0.1538); force (-13, 7, 18)
C11: at (0.0191, -0.1214, 0.2241); force (11, -27, -7)
C12: at (-0.0175, 0.0682, -0.0113); force (5, -25, 22)
H13: at (-0.3044, 0.1817, 0.0337); force (-140, 256, 45)
H14: at (-0.3573, 0.1623, -0.1331); force (-156, 245, -18)
H15: at (-0.3731, 0.3509, -0.0572); force (2086, -3754, -220)
H16: at (-0.1080, 0.3161, -0.0441); force (-10, -18, -17)
H17: at (-0.1605, 0.2977, -0.2104); force (2, -15, 20)
H18: at (-0.1352, 0.0831, -0.3277); force (-1, 1, -1)
H19: at (-0.0176, -0.1340, -0.3375); force (-5, -4, -7)
H20: at (0.0988, -0.2215, -0.1409); force (12, -13, -1)
H21: at (0.1205, -0.3161, 0.0613); force (7, 14, 10)
H22: at (0.2668, -0.2308, 0.0105); force (7, 2, -2)
H23: at (0.2410, -0.2684, 0.1808); force (-7, 2, -7)
H24: at (0.3005, 0.0131, 0.0750); force (10, -2, -6)
H25: at (0.2784, -0.0359, 0.2436); force (0, 1, -8)
H26: at (0.1817, 0.0953, 0.1761); force (6, -5, -3)
H27: at (-0.0307, -0.0275, 0.2477); force (-11, 19, 4)
H28: at (-0.0572, -0.1941, 0.1962); force (5, 4, 0)
H29: at (0.0690, -0.1569, 0.3145); force (-1, 1, 5)
H30: at (-0.0179, 0.1266, 0.0800); force (-2, 8, 1)